## Computed proton affinities (gas phase, 298.15 K, from a machine-learned potential, ±0.02 eV)

### CC(=O)Nc1ncsn1

ion formed: atom; proton affinity (eV)
CC(=[OH+])Nc1ncsn1: O; 9.373

### CC(=O)Nc1nnco1

CC(=O)Nc1[nH+]nco1: N; 9.454
CC(=[OH+])Nc1nnco1: O; 8.980
CC(=O)Nc1n[nH+]co1: N; 8.963

### CC(=O)Nc1nnno1

CC(=O)Nc1[nH+]nno1: N; 8.852
CC(=[OH+])Nc1nnno1: O; 8.542

### CC(=O)Oc1nnsn1

CC(=O)Oc1nsn[nH+]1: N; 8.778
CC(=O)Oc1nns[nH+]1: N; 8.403
CC(=[OH+])Oc1nnsn1: O; 8.375
CC(=O)Oc1n[nH+]sn1: N; 8.232

### CC(=O)Sc1cnoc1

CC(=O)Sc1c[nH+]oc1: N; 8.872
CC(=[OH+])Sc1cnoc1: O; 8.455
CC(=O)[SH+]c1cnoc1: S; 7.773

### CC(=O)Sc1nnns1

CC(=O)Sc1[nH+]nns1: N; 8.930
CC(=O)Sc1n[nH+]ns1: N; 8.923
CC(=O)Sc1nn[nH+]s1: N; 8.722

### CC(=O)c1c[nH]nn1

CC(=O)c1c[nH]n[nH+]1: N; 9.129
CC(=O)c1c[nH][nH+]n1: N; 8.542

### CC(=O)c1ccnnc1

CC(=O)c1ccn[nH+]c1: N; 9.409
CC(=O)c1cc[nH+]nc1: N; 9.361
CC(=[OH+])c1ccnnc1: O; 8.165